Distorted molecules, computed positions (Å), displacements from the relaxed shape (Å), forces (meV/Å, ±9) and work on the way back, half of force times distance (meV). Atoms in the order of the SMILES, hydrogens last

# C=C/C=C\C=C/N(C)C

atom x y z dx dy dz Fx Fy Fz work
C1 2.888 3.128 1.404 -0.010 -0.014 0.006 904 1669 -215 17
C2 2.082 2.335 0.711 0.024 -0.007 -0.015 -967 -678 -160 8
C3 1.792 0.952 1.109 -0.009 -0.015 0.005 -562 341 -1522 4
C4 0.976 0.091 0.417 -0.007 -0.017 -0.038 1329 67 1859 41
C5 0.289 0.388 -0.798 0.015 0.021 -0.018 -11 -557 977 15
C6 -0.678 -0.391 -1.264 -0.001 0.049 0.027 -1233 -2018 -327 53
N7 -1.222 -1.565 -0.633 -0.009 0.000 0.021 813 311 -1170 16
C8 -2.051 -2.425 -1.545 -0.030 -0.034 -0.014 1712 649 1384 46
C9 -1.856 -1.307 0.624 0.041 0.006 0.015 -1961 126 -100 41
H10 3.445 2.802 2.261 0.016 0.018 -0.009 9 -306 298 4
H11 3.109 4.177 1.099 0.043 0.014 0.005 -391 -977 161 15
H12 1.546 2.745 -0.146 0.008 0.008 -0.008 196 -127 135 0
H13 2.314 0.627 1.977 -0.002 0.015 -0.013 231 -418 594 7
H14 0.904 -0.924 0.855 0.031 -0.033 -0.005 -190 669 -560 13
H15 0.541 1.252 -1.341 -0.008 0.023 0.030 298 843 -649 1
H16 -1.061 -0.224 -2.248 -0.002 0.012 0.039 -287 245 -520 8
H17 -2.950 -1.903 -1.784 0.018 0.001 0.021 -975 157 -263 11
H18 -2.241 -3.383 -1.033 0.013 -0.054 -0.004 0 487 -348 12
H19 -1.451 -2.570 -2.433 0.016 0.049 0.005 -113 -276 -182 8
H20 -1.276 -0.651 1.255 0.031 0.003 0.019 101 53 71 -2
H21 -2.881 -0.845 0.446 -0.002 0.006 0.000 894 -164 340 1
H22 -2.061 -2.246 1.130 -0.019 0.011 -0.004 200 -96 197 3

Sum of the work: 323 meV. Energy above the relaxed shape: 324 meV

# OBCc1ccco1

atom x y z dx dy dz Fx Fy Fz work
O1 0.491 -0.466 3.125 -0.029 -0.090 -0.088 3411 1746 8350 495
B2 0.017 0.135 2.131 0.035 -0.043 0.030 -2147 1888 -5184 156
C3 -0.476 -0.843 0.983 0.046 -0.059 0.021 -1690 -300 -1102 42
C4 -0.116 -0.386 -0.425 0.088 -0.103 -0.027 -5592 507 597 280
C5 -0.964 -0.023 -1.510 -0.025 -0.033 -0.010 4203 -238 696 52
C6 0.028 0.493 -2.532 0.046 0.017 -0.036 -3930 -2128 4072 182
C7 1.169 0.407 -1.940 -0.037 -0.025 -0.018 3908 516 1876 96
O8 1.106 -0.021 -0.582 -0.010 0.003 0.059 2554 550 -3129 104
H9 0.780 0.313 3.923 0.004 0.036 0.057 -1169 -3644 -3371 164
H10 -0.087 1.322 1.954 0.040 -0.044 -0.062 72 -103 381 8
H11 -1.655 -0.857 1.028 -0.044 -0.002 -0.016 2192 -249 -25 48
H12 -0.065 -1.868 1.134 0.062 -0.076 0.026 -523 560 76 37
H13 -1.998 -0.164 -1.598 0.008 -0.068 -0.006 -1001 -187 -69 -3
H14 -0.215 0.775 -3.455 0.025 -0.021 0.043 -563 1120 -3441 93
H15 2.142 0.673 -2.303 -0.051 -0.002 -0.037 273 -38 272 12

Sum of the work: 1765 meV. Energy above the relaxed shape: 1882 meV

# C#CCc1nccc(C2CCC2)n1

atom x y z dx dy dz Fx Fy Fz work
C1 -1.878 -3.843 1.014 0.006 0.016 0.007 -207 923 37 -7
C2 -2.176 -2.666 1.120 -0.017 0.025 0.001 625 -2315 -117 34
C3 -2.497 -1.280 1.255 -0.017 -0.011 0.022 -138 1706 -7 8
C4 -1.876 -0.454 0.136 -0.003 0.034 0.042 -724 -847 -659 27
N5 -2.620 -0.317 -0.970 0.015 0.002 0.020 252 909 -963 7
C6 -2.038 0.373 -1.995 0.027 0.028 0.002 -2703 -1582 767 58
C7 -0.782 0.845 -1.919 -0.012 0.013 0.013 2587 1209 -1063 15
C8 -0.042 0.638 -0.769 0.023 0.025 -0.018 -2951 -1972 1947 76
C9 1.300 1.085 -0.568 -0.032 -0.011 -0.016 2360 918 374 46
C10 1.614 1.930 0.727 -0.043 0.032 -0.005 1128 -1419 -31 47
C11 3.010 1.170 0.801 -0.004 0.002 0.004 -1233 251 -817 -1
C12 2.418 0.057 -0.121 0.014 -0.014 -0.019 -566 1629 522 20
N13 -0.644 -0.054 0.307 -0.017 -0.002 0.042 1963 1609 -1432 48
H14 -1.603 -4.873 0.908 0.043 0.016 -0.003 -130 373 45 0
H15 -2.056 -0.858 2.170 0.032 0.025 -0.003 -417 -344 -12 11
H16 -3.588 -1.133 1.217 -0.027 0.004 0.004 414 -14 198 5
H17 -2.668 0.480 -2.884 0.004 -0.009 -0.002 348 28 320 0
H18 -0.284 1.346 -2.782 0.044 -0.020 -0.024 -622 -361 782 19
H19 1.648 1.635 -1.450 -0.020 -0.003 -0.012 -28 -73 102 0
H20 0.995 1.538 1.543 -0.003 -0.038 0.005 -50 464 -211 9
H21 1.654 3.018 0.664 0.004 0.034 0.004 -286 -210 -6 4
H22 3.384 0.907 1.764 -0.001 0.036 -0.011 44 -362 697 10
H23 3.786 1.717 0.306 -0.004 -0.006 0.034 353 390 -439 9
H24 3.042 -0.357 -0.889 0.016 0.017 -0.014 191 -218 -293 -2
H25 1.945 -0.688 0.481 0.011 0.022 -0.011 -210 -696 258 10

Sum of the work: 456 meV. Energy above the relaxed shape: 459 meV